Effects of one substituent, computed (gas phase, 298.15 K, from a machine-learned potential, ±0.5 kcal/mol):

Bond dissociation enthalpy:

substituent	molecule	product	bond dissociation enthalpy (kcal/mol)
2-thienyl	N#CCC(=O)OC(=O)Cc1cccs1	N#CCC(=O)O[C]=O + [CH2]c1cccs1	77.4
4-chlorophenyl	N#CCC(=O)OC(=O)Cc1ccc(Cl)cc1	N#CCC(=O)O[C]=O + [CH2]c1ccc(Cl)cc1	79.9
cyano	N#CCC(=O)OC(=O)CC#N	[CH2]C#N + N#CCC(=O)O[C]=O	80.1
hydroxy	N#CCC(=O)OC(=O)CO	N#CCC(=O)O[C]=O + [CH2]O	87.2
dimethylphosphino	CP(C)CC(=O)OC(=O)CC#N	[CH2]P(C)C + N#CCC(=O)O[C]=O	89.2
dihydroxyboryl	N#CCC(=O)OC(=O)CB(O)O	N#CCC(=O)O[C]=O + [CH2]B(O)O	90.8
H	CC(=O)OC(=O)CC#N	[CH3] + N#CCC(=O)O[C]=O	93.8
aminomethyl	N#CCC(=O)OC(=O)CCN	N#CCC(=O)O[C]=O + [CH2]CN	94.5

substituent	molecule	product	bond dissociation enthalpy (kcal/mol)
ethynyl	C#CCOC(=O)COS(C)(=O)=O	C#C[CH2] + CS(=O)(=O)OCC([O])=O	77.7
vinyl	C=CCOC(=O)COS(C)(=O)=O	[CH2]C=C + CS(=O)(=O)OCC([O])=O	77.8
acetyl	CC(=O)COC(=O)COS(C)(=O)=O	[CH2]C(C)=O + CS(=O)(=O)OCC([O])=O	85.6
cyclopropyl	CS(=O)(=O)OCC(=O)OCC1CC1	CS(=O)(=O)OCC([O])=O + [CH2]C1CC1	90.9
H	COC(=O)COS(C)(=O)=O	[CH3] + CS(=O)(=O)OCC([O])=O	91.1
methoxy	COCOC(=O)COS(C)(=O)=O	[CH2]OC + CS(=O)(=O)OCC([O])=O	92.9
hydroxymethyl	CS(=O)(=O)OCC(=O)OCCO	CS(=O)(=O)OCC([O])=O + [CH2]CO	94.2
benzyl	CS(=O)(=O)OCC(=O)OCCc1ccccc1	CS(=O)(=O)OCC([O])=O + [CH2]Cc1ccccc1	95.2

Proton affinity:

substituent	molecule	product	proton affinity (kcal/mol)
cyano	CC(=O)OC1CCN(C#N)CC1	CC(=O)OC1CC[NH+](C#N)CC1	199.2
trifluoromethyl	CC(=O)OC1CCN(C(F)(F)F)CC1	CC(=O)OC1CC[NH+](C(F)(F)F)CC1	205.1
fluoro	CC(=O)OC1CCN(F)CC1	CC(=O)OC1CC[NH+](F)CC1	209.8
chloro	CC(=O)OC1CCN(Cl)CC1	CC(=O)OC1CC[NH+](Cl)CC1	212.9
bromo	CC(=O)OC1CCN(Br)CC1	CC(=O)OC1CC[NH+](Br)CC1	217.0
acetoxy	CC(=O)OC1CCN(OC(C)=O)CC1	CC(=O)OC1CC[NH+](OC(C)=O)CC1	223.8
hydroxymethyl	CC(=O)OC1CCN(CO)CC1	CC(=O)OC1CC[NH+](CO)CC1	229.5
methyl	CC(=O)OC1CCN(C)CC1	CC(=O)OC1CC[NH+](C)CC1	230.2
ethyl	CCN1CCC(OC(C)=O)CC1	CC[NH+]1CCC(OC(C)=O)CC1	232.5
benzyl	CC(=O)OC1CCN(Cc2ccccc2)CC1	CC(=O)OC1CC[NH+](Cc2ccccc2)CC1	232.6
tert-butyl	CC(=O)OC1CCN(C(C)(C)C)CC1	CC(=O)OC1CC[NH+](C(C)(C)C)CC1	236.2
aminomethyl	CC(=O)OC1CCN(CN)CC1	CC(=O)OC1CC[NH+](CN)CC1	236.3